Geometry and vibrations, computed (gas phase, Å, at the energy minimum)

**N#CCCC(=S)OCN, C5H8N2OS**

17
N#CCCC(=S)OCN C5H8N2OS
N 0.3561 2.2183 2.2598
H -0.9762 0.3506 -1.5894
H 1.0088 0.2752 2.3929
H 0.5383 -2.2659 -1.1208
O -0.3195 0.3854 0.8127
C -0.0542 -0.2040 -1.4157
C -0.3788 -1.6976 -1.2743
C 0.1127 0.8372 2.1470
H -1.0261 -1.8626 -0.4145
S 2.1775 0.6527 -0.0249
C 0.5854 0.3048 -0.1523
H 0.6215 -0.0452 -2.2501
H -0.7231 0.5396 2.7701
C -1.0503 -2.2038 -2.4697
N -1.5842 -2.5750 -3.4255
H -0.4473 2.7825 2.0319
H 1.1595 2.5077 1.7228

Harmonic vibrations (cm^-1): 24, 60, 76, 130, 160, 202, 265, 339, 381, 425, 447, 511, 601, 644, 731, 777, 787, 897, 930, 961, 1034, 1038, 1163, 1194, 1233, 1263, 1290, 1304, 1346, 1386, 1400, 1447, 1482, 1494, 1500, 1668, 2299, 3066, 3076, 3106, 3119, 3154, 3175, 3545, 3643
Zero-point energy: 3.644 eV
Entropy at 298.15 K (vibrations below 60 cm^-1 counted as 60): 418.8 J/(mol K)
Rotational constants (GHz): 2.944, 0.631, 0.549

**CSc1coc(OC(C)=O)n1, C6H7NO3S**

18
CSc1coc(OC(C)=O)n1 C6H7NO3S
H 3.2246 0.4805 -2.3148
H 2.0987 0.8599 -3.6097
H 2.6950 -0.8112 -3.4230
C -0.8469 -0.9172 3.3883
H -1.1516 -1.8323 2.8881
H -3.2733 0.5772 -0.0401
C -1.4120 0.5541 1.2049
C -0.1760 0.7679 -0.4792
H 0.1925 -0.6926 3.1690
S -1.8888 0.4657 2.8761
C -2.2133 0.6158 0.1178
N -0.0774 0.6522 0.7933
O 0.7423 -1.2783 -1.7917
C 2.3960 0.0901 -2.9016
C 1.2549 -0.2214 -1.9923
O 0.8318 0.9374 -1.3576
O -1.4152 0.7753 -0.9892
H -0.9813 -1.0231 4.4618

Harmonic vibrations (cm^-1): 36, 50, 68, 90, 103, 142, 155, 232, 310, 330, 387, 465, 508, 593, 612, 650, 705, 731, 759, 816, 900, 972, 982, 995, 1006, 1039, 1072, 1129, 1179, 1223, 1250, 1355, 1374, 1412, 1473, 1480, 1486, 1494, 1581, 1640, 1856, 3057, 3071, 3147, 3154, 3162, 3189, 3309
Zero-point energy: 3.517 eV
Entropy at 298.15 K (vibrations below 60 cm^-1 counted as 60): 451.3 J/(mol K)
Rotational constants (GHz): 2.460, 0.489, 0.450

**FC(F)(F)Cc1cccc([SiH3])c1, C8H9F3Si**

21
FC(F)(F)Cc1cccc([SiH3])c1 C8H9F3Si
H -0.4271 -2.5266 -0.8916
Si 0.4467 1.8405 2.7430
C 0.5660 -0.3316 -2.1438
H 0.8802 1.4730 -0.1644
H -0.9432 -2.7979 1.5081
C -0.3312 -0.8078 2.0259
C -0.5992 0.2282 -2.9214
H -0.5563 -0.9435 3.0762
C 0.4745 0.5414 0.2123
F -1.6757 -0.5618 -2.8503
H 0.9586 1.3404 4.0338
C 0.1824 0.4132 1.5731
H 1.4177 2.7781 2.1462
C -0.2565 -1.7076 -0.2056
H 1.3985 0.3546 -2.2909
F -0.2880 0.3577 -4.2180
H 0.8240 -1.2820 -2.6077
H -0.8182 2.5597 2.9924
C 0.2594 -0.5056 -0.6822
F -0.9630 1.4368 -2.4798
C -0.5495 -1.8593 1.1447

Harmonic vibrations (cm^-1): 17, 24, 58, 80, 149, 162, 229, 299, 309, 388, 394, 419, 482, 528, 541, 609, 650, 663, 689, 716, 726, 804, 855, 896, 924, 936, 941, 947, 957, 972, 1000, 1017, 1102, 1118, 1149, 1180, 1198, 1246, 1284, 1298, 1324, 1352, 1394, 1450, 1481, 1518, 1626, 1645, 2251, 2253, 2258, 3078, 3134, 3162, 3168, 3181, 3202
Zero-point energy: 4.057 eV
Entropy at 298.15 K (vibrations below 60 cm^-1 counted as 60): 456.1 J/(mol K)
Rotational constants (GHz): 1.536, 0.432, 0.369